Proton affinities of Clc1nccc(Br)n1 (calculated, gas phase, 298.15 K, ±0.5 kcal/mol)

ion formed	atom	proton affinity (kcal/mol)
Clc1nc(Br)cc[nH+]1	N	206.1
Clc1nccc(Br)[nH+]1	N	203.7